Effects of one substituent (calculated, gas phase, 298.15 K, ±2 kJ/mol):

Addition of methanol to the carbonyl group with CO

substituent: molecule | product | reaction enthalpy (kJ/mol)
amino: NC1CCCCC1=O | COC1(O)CCCCC1N | -57.0
methylthio: CSC1CCCCC1=O | COC1(O)CCCCC1SC | -49.2
acetoxy: CC(=O)OC1CCCCC1=O | COC1(O)CCCCC1OC(C)=O | -48.0
H: O=C1CCCCC1 (cyclohexanone) | COC1(O)CCCCC1 | -44.2
hydroxymethyl: O=C1CCCCC1CO | COC1(O)CCCCC1CO | -42.2

Bond dissociation enthalpy

substituent: molecule | product | bond dissociation enthalpy (kJ/mol)
phenyl: O=C(O)COC(=O)Cc1ccccc1 | O=C(O)COC(=O)[CH]c1ccccc1 + [H] | 352.0
hydroxy: O=C(O)COC(=O)CO | O=C(O)COC(=O)[CH]O + [H] | 354.4
formyl: O=CCC(=O)OCC(=O)O | O=C[CH]C(=O)OCC(=O)O + [H] | 381.8
acetyl: CC(=O)CC(=O)OCC(=O)O | CC(=O)[CH]C(=O)OCC(=O)O + [H] | 390.4
aminomethyl: NCCC(=O)OCC(=O)O | NC[CH]C(=O)OCC(=O)O + [H] | 403.8

Proton affinity

substituent: molecule | product | proton affinity (kJ/mol)
ethynyl: C#Cc1nccc(S)n1 | C#Cc1nc(S)cc[nH+]1 | 913.2
phenyl: Sc1ccnc(-c2ccccc2)n1 | Sc1cc[nH+]c(-c2ccccc2)n1 | 933.7
dimethylphosphino: CP(C)c1nccc(S)n1 | CP(C)c1nc(S)cc[nH+]1 | 936.2
4-methylphenyl: Cc1ccc(-c2nccc(S)n2)cc1 | Cc1ccc(-c2nc(S)cc[nH+]2)cc1 | 942.3
dimethylamino: CN(C)c1nccc(S)n1 | CN(C)c1nc(S)cc[nH+]1 | 956.4